Computed acidities of COC1CCC(S)C1 (gas phase, 298.15 K, from a machine-learned potential, ±1.9 kJ/mol)

{"ion_formed": "COC1CCC([S-])C1", "atom": "S", "deprotonation_enthalpy_kj_per_mol": 1467}